**Electron affinities of radicals, computed (isolated molecules, 298.15 K, from a machine-learned potential, ±2 kJ/mol)**

radical	anion	electron affinity (kJ/mol)
COC(=O)C=CC=C[CH]C#N	COC(=O)C=CC=C[CH-]C#N	239.6
CN(CF)C(=O)[CH]C=O	CN(CF)C(=O)[CH-]C=O	278.7